Distorted molecules: computed positions (Å), displacements from the relaxed shape (Å), forces (eV/Å, ±0.009) and work on the way back, half of force times distance (eV); atoms in the order of the SMILES, hydrogens last

**CS[C@@H]1CCC[C@@H]1P(=O)(O)O**

atom x y z dx dy dz Fx Fy Fz work
C1 0.16 -2.74 1.18 0.00 0.00 0.00 -0.03 0.09 -0.41 0.00
S2 0.91 -1.10 1.27 0.00 0.00 0.00 0.28 0.44 1.27 0.00
C3 0.74 -0.37 -0.35 0.03 0.18 0.11 -1.59 -8.04 -3.60 0.95
C4 1.94 0.26 -0.88 0.00 0.00 0.00 1.18 1.64 0.36 0.00
C5 1.70 1.62 -0.23 0.00 0.00 0.00 0.52 0.92 -0.20 0.00
C6 0.18 1.86 -0.39 0.00 0.00 0.00 -0.27 0.75 -0.15 0.00
C7 -0.43 0.47 -0.70 0.00 0.00 0.00 -0.50 1.63 0.52 0.00
P8 -1.97 0.09 0.13 0.00 0.00 0.00 -0.07 0.01 0.09 0.00
O9 -2.46 -1.27 -0.14 0.00 0.00 0.00 0.01 0.03 0.00 0.00
O10 -1.77 0.49 1.64 0.00 0.00 0.00 0.02 -0.01 -0.04 0.00
O11 -2.97 1.24 -0.33 0.00 0.00 0.00 0.07 -0.02 -0.01 0.00
H12 0.20 -3.15 2.19 0.00 0.00 0.00 0.04 0.12 0.04 0.00
H13 0.75 -3.37 0.52 0.00 0.00 0.00 0.00 0.00 -0.04 0.00
H14 -0.87 -2.67 0.84 0.00 0.00 0.00 -0.02 -0.01 -0.01 0.00
H15 0.57 -1.45 -1.05 0.00 0.00 0.00 0.44 2.62 1.88 0.00
H16 2.87 -0.21 -0.58 0.00 0.00 0.00 -0.11 -0.03 0.04 0.00
H17 1.93 0.36 -1.97 0.00 0.00 0.00 -0.24 -0.15 0.08 0.00
H18 2.29 2.42 -0.68 0.00 0.00 0.00 -0.03 0.14 0.06 0.00
H19 1.96 1.57 0.82 0.00 0.00 0.00 0.02 -0.03 0.00 0.00
H20 -0.25 2.30 0.51 0.00 0.00 0.00 0.01 0.04 0.01 0.00
H21 -0.03 2.55 -1.21 0.00 0.00 0.00 0.02 0.09 0.02 0.00
H22 -0.67 0.41 -1.77 0.00 0.00 0.00 0.27 -0.21 0.07 0.00
H23 -0.98 0.03 1.98 0.00 0.00 0.00 0.00 -0.01 0.04 0.00
H24 -3.77 0.85 -0.70 0.00 0.00 0.00 -0.01 -0.01 -0.01 0.00

Sum of the work: 0.95 eV. Energy above the relaxed shape: 1.08 eV

**OC/N=C/c1ccco1**

atom x y z dx dy dz Fx Fy Fz work
O1 -0.53 3.00 2.03 0.00 -0.02 -0.03 0.25 1.96 -0.23 0.02
C2 0.09 1.81 2.16 0.01 0.04 -0.05 0.70 -2.20 2.41 0.10
N3 -0.37 0.87 1.18 -0.01 0.00 0.02 0.94 -0.90 -1.53 0.02
C4 0.55 0.28 0.48 0.00 -0.04 0.02 -0.65 1.21 0.87 0.02
C5 0.23 -0.62 -0.58 0.00 -0.01 0.02 0.58 -0.95 -1.27 0.01
C6 -0.92 -1.11 -1.12 0.02 0.00 -0.02 -1.76 0.93 1.47 0.03
C7 -0.59 -1.97 -2.15 -0.01 0.01 0.01 0.23 -1.68 -2.07 0.02
C8 0.77 -1.98 -2.27 -0.01 -0.03 -0.04 -1.47 2.25 2.79 0.08
O9 1.29 -1.13 -1.30 0.00 -0.01 -0.01 -0.27 -0.49 -0.28 0.00
H10 -1.46 2.86 1.94 0.00 0.00 0.03 -0.96 -0.18 -0.10 0.00
H11 -0.16 1.31 3.15 0.02 0.00 -0.02 0.20 0.56 -0.78 -0.01
H12 1.17 1.96 2.19 0.01 0.01 0.01 -0.16 0.13 -0.40 0.00
H13 1.62 0.49 0.60 0.01 -0.02 -0.02 -0.10 -0.01 0.12 0.00
H14 -1.91 -0.84 -0.74 0.01 0.03 0.00 0.60 -0.24 -0.28 0.00
H15 -1.25 -2.58 -2.80 -0.02 -0.02 -0.01 0.45 0.71 0.73 0.02
H16 1.48 -2.43 -2.85 -0.02 0.00 0.02 1.41 -1.10 -1.43 0.03

Sum of the work: 0.33 eV. Energy above the relaxed shape: 0.34 eV